**Computed geometry of C=C[C@@H](S/C=C\c1ccc(C)cc1)c1cccs1, C16H16S2 (isolated molecules, Å, at the energy minimum)**

Rotational constants (GHz): 0.670, 0.150, 0.130

34
C16H16S2
H 1.9610 0.7723 -3.3879
H 1.8106 1.9835 1.8546
C -0.3541 -2.9224 -4.5591
C -0.3186 1.7100 3.3615
C 1.2943 -3.1735 -2.9542
S 0.4280 -0.1046 -0.8938
H 4.3430 1.1777 -3.0062
H -3.9542 1.9014 5.0937
H 2.4300 1.0052 -0.1699
H 4.3762 -0.1694 -1.7399
C 1.7388 -0.8620 -1.9340
H 2.4010 -1.4282 -1.2776
C 1.0332 1.4432 1.3264
C 3.8131 0.4124 -2.4584
H -4.8335 1.7234 3.5737
H -1.5239 1.9119 5.1179
H -4.2630 0.2994 4.4331
C 0.4840 -3.8027 -3.9386
C -2.6729 1.1222 2.0456
C 2.5175 0.1835 -2.6677
C -1.5174 1.6876 4.0590
C 1.4120 0.8671 0.1722
H 0.5183 -4.8558 -4.1695
H 2.0239 -3.6876 -2.3464
C -2.7163 1.3850 3.4142
C -1.4751 1.1391 1.3428
C -0.2673 1.4196 1.9929
H -1.0777 -3.1220 -5.3309
S -0.1681 -1.3324 -3.9519
H -1.4942 0.9610 0.2776
H -3.5927 0.9079 1.5166
C 1.0574 -1.8311 -2.8487
H 0.5995 1.9502 3.8826
C -4.0129 1.3281 4.1703